## Enthalpies of homolysis, calculated (isolated molecules, 298.15 K, ±1.9 kJ/mol)

### CSC(=N)CB(O)O

bond  radicals formed                         enthalpy of homolysis (kJ/mol)
C-S   methyl radical, [CH3] + N=C([S])CB(O)O  308
C-S   C[S] + N=[C]CB(O)O                      313
C-C   CS[C]=N + [CH2]B(O)O                    364
C-B   [CH2]C(=N)SC + O[B]O                    420
B-O   CSC(=N)C[B]O + hydroxyl radical, [OH]   628
C-H   [CH2]SC(=N)CB(O)O + hydrogen atom, [H]  397
N-H   CSC(=[N])CB(O)O + hydrogen atom, [H]    386
C-H   CSC(=N)[CH]B(O)O + hydrogen atom, [H]   376
O-H   CSC(=N)CB([O])O + hydrogen atom, [H]    504

### CSC(C)=N

bond  radicals formed                    enthalpy of homolysis (kJ/mol)
C-S   methyl radical, [CH3] + CC(=N)[S]  312
C-S   C[S] + C[C]=N                      317
C-C   CS[C]=N + methyl radical, [CH3]    368
C-H   [CH2]SC(C)=N + hydrogen atom, [H]  400
C-H   [CH2]C(=N)SC + hydrogen atom, [H]  397
N-H   CSC(C)=[N] + hydrogen atom, [H]    383

### C[Si](C)(C)C(=N)CS

bond  radicals formed                                 enthalpy of homolysis (kJ/mol)
C-Si  methyl radical, [CH3] + C[Si](C)C(=N)CS         381
C-Si  C[Si](C)C + N=[C]CS                             361
C-C   C[Si](C)(C)[C]=N + [CH2]S                       313
C-S   [CH2]C(=N)[Si](C)(C)C + sulfanyl radical, [SH]  273
C-H   [CH2][Si](C)(C)C(=N)CS + hydrogen atom, [H]     423
N-H   C[Si](C)(C)C(=[N])CS + hydrogen atom, [H]       352
C-H   C[Si](C)(C)C(=N)[CH]S + hydrogen atom, [H]      352
S-H   C[Si](C)(C)C(=N)C[S] + hydrogen atom, [H]       366

### N#CCC(=N)CC(N)=O

bond  radicals formed                           enthalpy of homolysis (kJ/mol)
C-C   [C]#N + [CH2]C(=N)CC(N)=O                 459
C-C   [CH2]C#N + N=[C]CC(N)=O                   336
C-C   N#CC[C]=N + [CH2]C(N)=O                   371
C-C   [CH2]C(=N)CC#N + N[C]=O                   331
C-N   N#CCC(=N)C[C]=O + amino radical, [NH2]    424
C-H   N#C[CH]C(=N)CC(N)=O + hydrogen atom, [H]  368
N-H   [N]=C(CC#N)CC(N)=O + hydrogen atom, [H]   389
C-H   N#CCC(=N)[CH]C(N)=O + hydrogen atom, [H]  384
N-H   N#CCC(=N)CC([NH])=O + hydrogen atom, [H]  476

### N#CCCC(=N)C1CO1

bond  radicals formed                          enthalpy of homolysis (kJ/mol)
C-C   [C]#N + [CH2]CC(=N)C1CO1                 509
C-C   [CH2]C#N + [CH2]C(=N)C1CO1               313
C-C   [CH2]CC#N + N=[C]C1CO1                   387
C-C   N#CCC[C]=N + [CH]1CO1                    399
C-H   N#C[CH]CC(=N)C1CO1 + hydrogen atom, [H]  392
C-H   N#CC[CH]C(=N)C1CO1 + hydrogen atom, [H]  381
N-H   [N]=C(CCC#N)C1CO1 + hydrogen atom, [H]   401
C-H   N#CCCC(=N)[C]1CO1 + hydrogen atom, [H]   411
C-H   N#CCCC(=N)C1[CH]O1 + hydrogen atom, [H]  438

### N=C(Br)CC(N)=O

bond  radicals formed                         enthalpy of homolysis (kJ/mol)
C-Br  N=[C]CC(N)=O + bromine atom, [Br]       290
C-C   N=[C]Br + [CH2]C(N)=O                   363
C-C   [CH2]C(=N)Br + N[C]=O                   328
C-N   N=C(Br)C[C]=O + amino radical, [NH2]    419
N-H   [N]=C(Br)CC(N)=O + hydrogen atom, [H]   394
C-H   N=C(Br)[CH]C(N)=O + hydrogen atom, [H]  385
N-H   [NH]C(=O)CC(=N)Br + hydrogen atom, [H]  476

### N=C(C=O)CB(O)O

bond  radicals formed                         enthalpy of homolysis (kJ/mol)
C-C   N=[C]CB(O)O + formyl radical, [CH]=O    326
C-C   N=[C]C=O + [CH2]B(O)O                   364
C-B   [CH2]C(=N)C=O + O[B]O                   402
B-O   N=C(C=O)C[B]O + hydroxyl radical, [OH]  628
N-H   [N]=C(C=O)CB(O)O + hydrogen atom, [H]   380
C-H   N=C([C]=O)CB(O)O + hydrogen atom, [H]   368
C-H   N=C([CH]B(O)O)C=O + hydrogen atom, [H]  374
O-H   N=C(C=O)CB([O])O + hydrogen atom, [H]   476

### N=C(CBr)C(F)F

bond  radicals formed                        enthalpy of homolysis (kJ/mol)
C-C   N=[C]C(F)F + [CH2]Br                   379
C-Br  [CH2]C(=N)C(F)F + bromine atom, [Br]   255
C-C   N=[C]CBr + F[CH]F                      386
C-F   N=C([CH]F)CBr + fluorine atom, [F]     457
N-H   [N]=C(CBr)C(F)F + hydrogen atom, [H]   401
C-H   N=C([CH]Br)C(F)F + hydrogen atom, [H]  376
C-H   N=C(CBr)[C](F)F + hydrogen atom, [H]   399